**Computed reaction enthalpies from bond strengths (gas phase, 298.15 K, bond dissociation enthalpies in kcal/mol, machine-learned potential, ±0.5 kcal/mol)**

C=CC=C=CCNC(C)=O + hydrogen chloride, Cl -> CC(=O)NCC=C=CCl + ethylene, C=C: ΔH 14.8 kcal/mol
  broken: C-C in C=CC=C=CCNC(C)=O 94.1, Cl-H in hydrogen chloride, Cl 103.0
  formed: C-Cl in CC(=O)NCC=C=CCl 71.8, C-H in ethylene, C=C 110.5